Geometry (computed, isolated molecules, Å, at the energy minimum)

C[C@@H](CC(C)(C)C)OC(=O)CCc1ccccc1, C16H24O2

Rotational constants (GHz): 0.497, 0.380, 0.271

42
C[C@@H](CC(C)(C)C)OC(=O)CCc1ccccc1
C 1.0718 3.1857 0.9067
H 2.1421 0.3493 -3.4804
C -2.5247 0.1239 1.9188
H -0.0738 -0.7673 2.6787
C -1.7779 -3.1995 0.2205
C -1.7204 1.7442 0.0617
H -3.4369 0.5464 -0.0070
H -3.5185 1.8695 1.1213
C -0.5558 -1.4538 1.9949
H 0.3623 2.4264 -0.9688
C 0.2762 -0.4434 -1.6764
H 0.2640 3.9076 1.0150
H 1.4984 1.8066 -2.7340
C 1.6968 0.9481 -0.0991
O -0.5344 1.4413 0.6013
C 1.6726 0.1032 -1.3824
C 2.6349 -1.0670 -1.1881
H -3.4110 -1.8153 0.2213
C -2.4244 -2.0324 0.6116
C -0.5135 -3.4974 0.7178
H 2.6846 1.4112 -0.0191
H 2.7010 -1.6662 -2.0975
H -3.4596 -0.1423 2.4167
H 0.3148 -1.1020 -2.5459
H 1.5825 0.2967 0.7717
H 3.6378 -0.7124 -0.9432
C 0.0943 -2.6220 1.6110
H 3.1628 1.3085 -2.4048
H -1.9143 0.6505 2.6513
H 1.3452 2.8110 1.8931
H 1.9344 3.6941 0.4780
O -1.8751 2.4796 -0.8823
H -0.4277 0.3586 -1.9041
H -0.1110 -1.0164 -0.8339
H -0.0074 -4.4020 0.4118
C 2.1462 0.9451 -2.5665
C -2.8713 1.0653 0.7679
C -1.8198 -1.1407 1.4988
H -2.2614 -3.8758 -0.4703
C 0.6470 2.0436 0.0086
H 1.0763 -2.8454 2.0049
H 2.2932 -1.7150 -0.3796

C[C@@H](CC(C)(C)C)OC(=O)CN(C)C, C11H23NO2

Rotational constants (GHz): 1.348, 0.326, 0.317

37
C[C@@H](CC(C)(C)C)OC(=O)CN(C)C
N -1.3300 -2.7791 -2.1066
C 2.2798 0.0952 1.2826
H -0.7637 -2.5469 -4.1021
H -3.3211 -3.0577 -1.5841
H 2.2646 0.0781 0.1927
H -0.4278 0.4415 2.1174
O -0.3024 -0.3847 -0.1718
H 3.1955 2.6535 1.4922
H 2.0543 2.6017 0.1548
C -1.6145 -2.3292 -3.4591
C -2.4493 -2.5164 -1.2201
H 1.3148 0.4366 3.8106
C 0.0303 1.2448 1.5333
H 0.7232 -2.5406 -2.2812
C -0.0462 -0.7569 -1.4355
H -2.4815 -2.8734 -3.8308
H 0.3216 1.5293 -0.6002
C -1.7838 1.5100 -0.2029
H -2.7120 -1.4506 -1.1552
C 1.5351 1.3094 1.8352
H -2.0609 1.2802 -1.2300
H -1.8548 2.5875 -0.0601
C 2.1362 2.5829 1.2419
H 1.1667 2.1969 3.7824
C 1.7018 1.3482 3.3531
H -0.4209 2.1790 1.8794
H 1.6370 3.4697 1.6362
O 0.1373 0.0150 -2.3460
H -2.2136 -2.8693 -0.2174
H 0.1187 -2.7293 -0.6192
C -0.3720 1.0420 0.0830
C -0.0709 -2.2694 -1.5875
H 3.3234 0.1256 1.5997
H 1.8392 -0.8350 1.6420
H -2.4860 1.0229 0.4740
H -1.8225 -1.2535 -3.5232
H 2.7546 1.4420 3.6225

C[C@@H](CC(C)(C)C)OC(=O)Cc1ccc(N)cc1, C15H23NO2

Rotational constants (GHz): 0.544, 0.305, 0.232

41
C[C@@H](CC(C)(C)C)OC(=O)Cc1ccc(N)cc1
H 1.0699 -2.6837 -2.8266
C -1.3176 1.7058 -0.3828
C 1.5869 -0.0806 1.8771
H 0.0766 -2.9404 1.9991
C -0.2625 -3.4652 -1.3349
O 1.1471 0.1817 2.9694
C 1.6646 -2.0892 -0.8532
C 1.9191 3.0505 1.3040
H 3.2259 -1.1699 1.0745
C 0.0992 2.2942 -0.2867
H 0.7094 1.9265 -1.1164
H -1.3737 -4.1027 0.3885
H -3.2664 2.0545 0.4926
H -1.9990 -4.3265 -1.9326
H -0.6482 -0.3486 -0.6721
H -2.8395 1.5590 -1.9196
H -2.2903 3.5160 0.3201
C -1.3393 0.2162 -0.0454
H -1.0721 0.0358 0.9968
C 0.8467 -2.7378 -1.7687
C -0.5234 -3.5340 0.0347
C 2.2488 -1.3883 1.5047
H 2.6031 3.1530 0.4618
C 0.3019 -2.8842 0.9415
C -1.8084 1.9000 -1.8159
C 0.8606 2.0123 0.9989
H -2.3439 -0.1828 -0.1985
C 1.4068 -2.1508 0.5136
C -2.2537 2.4533 0.5662
H 0.0226 3.3783 -0.4097
H -1.1917 1.3335 -2.5154
H 1.4510 4.0162 1.4909
N -1.0562 -4.1667 -2.2468
H 2.4865 2.7650 2.1881
H -1.7699 2.9520 -2.1045
H 0.1893 1.9117 1.8495
H -1.9373 2.3551 1.6053
O 1.5255 0.7364 0.8171
H -1.0450 -3.7861 -3.1784
H 2.3853 -1.9528 2.4238
H 2.5110 -1.5170 -1.2101

C[C@@H](CC(F)(F)F)OC(=O)CC=O, C7H9F3O3

Rotational constants (GHz): 1.463, 0.371, 0.331

22
C[C@@H](CC(F)(F)F)OC(=O)CC=O
O -3.0397 -3.7317 -0.3075
C -2.7982 -2.6114 0.0666
F -0.0997 3.1817 0.4274
H -2.3833 -0.9550 -1.2039
C -0.9213 -0.9775 0.3148
C 0.3878 2.6609 -0.7070
O 0.0375 -0.3153 -0.3492
H 2.2550 2.1107 0.0629
F 0.9202 3.6687 -1.4087
C -1.8215 -1.7090 -0.6451
H 1.6951 -1.2195 1.5361
O -1.0460 -0.9739 1.5125
H 0.3818 0.8605 1.3077
H 2.7662 0.1834 1.5474
H -1.2368 -2.2781 -1.3640
H -3.2947 -2.1818 0.9490
H 1.7774 1.2158 -1.3822
F -0.6533 2.2006 -1.4063
C 1.4250 1.6044 -0.4279
C 0.9399 0.4729 0.4574
H 2.6282 -0.8066 0.0854
C 2.0803 -0.3998 0.9346

C[C@@H](CC(F)(F)F)OC(=O)CCCO, C8H13F3O3

Rotational constants (GHz): 1.411, 0.290, 0.271

27
C[C@@H](CC(F)(F)F)OC(=O)CCCO
H 0.6973 -2.0521 0.1068
O -1.2267 -0.8345 0.6182
H -3.1695 0.6983 -0.1336
F 3.0269 -0.3323 1.4670
H 2.9318 -2.2483 -1.1672
C 0.4979 -1.5676 -1.9756
H -4.1464 1.8994 0.7287
H -2.3921 1.0001 2.1781
F 4.5782 -1.5534 0.6108
F 2.8104 -2.4734 1.4337
C 2.6034 -1.3590 -0.6308
H 0.0138 1.6914 1.7325
C 3.2497 -1.4216 0.7281
H 0.7671 -2.5625 -2.3282
O -2.8017 2.6794 -0.6496
H 2.9915 -0.4833 -1.1488
H -0.5861 -1.5000 -1.9316
C -0.4756 0.0959 0.4655
O 0.7202 -0.0080 -0.1472
C -2.1278 1.7444 1.4271
H -3.4283 2.6330 -1.3722
H 0.8730 -0.8304 -2.6848
C -0.7093 1.5049 0.9364
C -3.1555 1.6928 0.3170
H -0.4572 2.1836 0.1231
H -2.1720 2.7264 1.8988
C 1.0870 -1.3234 -0.6022

C[C@@H](CC(F)(F)F)OC(=O)CCF, C7H10F4O2

Rotational constants (GHz): 1.550, 0.364, 0.335

23
C[C@@H](CC(F)(F)F)OC(=O)CCF
H 1.7206 0.3184 -2.4336
H -1.6744 1.6166 1.2616
C -2.0713 0.6889 0.8517
O 0.8678 -1.6913 -0.6717
C 0.9570 -0.4911 -0.6479
H -0.1314 0.0245 2.6600
H 4.1012 0.1474 -1.8768
C -2.7870 1.0166 -0.4323
F -2.0005 1.6082 -1.3346
C -0.4757 -0.8186 2.0622
H 2.0437 1.3205 -1.0169
F 3.7875 -0.2825 0.0586
F -3.8126 1.8463 -0.1995
C 2.0118 0.2971 -1.3814
O 0.1119 0.3155 0.0126
H 3.3090 -1.4141 -1.5297
H -1.2814 -1.3216 2.5954
C -0.9661 -0.3398 0.7123
H -1.2972 -1.1846 0.1108
F -3.2915 -0.0826 -1.0096
H 0.3438 -1.5206 1.9329
C 3.3623 -0.3615 -1.2611
H -2.8276 0.3084 1.5369